Computed electron affinities of radicals (gas phase, 298.15 K, ±0.019 eV)

{"radical": "[NH]C1CCCC1N", "anion": "[NH-]C1CCCC1N", "electron_affinity_ev": 1.079}
{"radical": "[NH]C1CCCC1Cc1ccccc1", "anion": "[NH-]C1CCCC1Cc1ccccc1", "electron_affinity_ev": 1.091}
{"radical": "[NH]C1CCCC1F", "anion": "[NH-]C1CCCC1F", "electron_affinity_ev": 1.151}
{"radical": "NC1CCCC1[O]", "anion": "NC1CCCC1[O-]", "electron_affinity_ev": 2.118}